Calculated positions (Å) and forces (eV/Å, ±0.009), a distorted molecule. Atoms in the order of the SMILES, hydrogens last

# C=CCCCCOc1ccccc1

Energy above the relaxed shape: 1.97 eV

atom x y z Fx Fy Fz
C1 -0.08 -1.96 -5.00 -0.45 3.25 -0.59
C2 -0.64 -1.23 -4.04 -1.06 1.66 -0.93
C3 -1.13 -1.69 -2.72 2.30 -3.52 -0.56
C4 -0.32 -1.06 -1.63 -4.12 2.28 2.98
C5 -0.85 -1.60 -0.19 6.11 -0.58 -2.54
C6 -0.10 -0.93 0.90 1.11 0.93 3.46
O7 -0.45 0.53 0.96 0.48 -2.73 -0.67
C8 0.21 1.29 1.88 -1.20 -1.69 -1.23
C9 1.08 0.84 2.83 0.89 -0.01 0.68
C10 1.61 1.71 3.75 0.57 -1.59 1.11
C11 1.28 3.02 3.77 -0.92 1.67 -0.73
C12 0.40 3.51 2.83 -0.64 -4.61 -2.31
C13 -0.18 2.56 1.85 0.42 5.71 1.78
H14 0.21 -1.58 -5.97 0.00 0.27 0.20
H15 0.01 -2.94 -4.87 0.59 -4.21 0.56
H16 -0.83 -0.16 -4.28 0.30 -0.77 0.41
H17 -2.17 -1.66 -2.56 -1.23 0.88 0.08
H18 -0.97 -2.86 -2.65 0.00 1.90 -0.25
H19 0.71 -1.20 -1.68 1.74 -0.42 -0.35
H20 -0.53 0.09 -1.63 0.63 -1.99 0.00
H21 -0.65 -2.70 -0.16 -0.08 0.67 0.14
H22 -1.78 -1.45 0.03 -5.40 0.83 0.29
H23 -0.36 -1.38 1.98 0.27 0.83 -2.15
H24 1.02 -1.02 0.84 -0.92 0.09 -0.29
H25 1.38 -0.17 2.83 0.31 -1.22 0.17
H26 2.21 1.34 4.57 0.17 -0.14 -0.40
H27 1.66 3.70 4.48 0.51 0.41 0.80
H28 0.14 4.50 2.76 -0.71 2.54 -0.05
H29 -0.86 2.95 1.08 0.30 -0.44 0.42